Computed conformers (gas phase, atoms numbered as in the SMILES, hydrogens last, ±0.4 kJ/mol):

C[C@H]1C[C@H](O)[C@@H]2CCO[C@H]3CCOC[C@@]123:

conformer,shape,relative energy (kJ/mol)
1,C3-C4-O5-H23 169°; C4 on C6 equatorial; C11 on C10 axial; C14 on C15 equatorial; C2 on C15 axial; O9 on C10 equatorial; C2 on C15 equatorial; C6 on C15 axial,0.00
2,C3-C4-O5-H23 71°; C4 on C6 equatorial; C11 on C10 axial; C14 on C15 equatorial; C2 on C15 axial; O9 on C10 equatorial; C2 on C15 equatorial; C6 on C15 axial,0.61
3,C3-C4-O5-H23 -68°; hydrogen bond O5-H···O9 2.17 Å,7.38
4,C3-C4-O5-H23 -75°; hydrogen bond O5-H···O9 2.00 Å,13.77
5,C3-C4-O5-H23 64°,15.55

C[C@H]1C[C@@H](O)[C@H]2CCO[C@H]3CCOC[C@@]132:

conformer,shape,relative energy (kJ/mol)
1,C3-C4-O5-H23 -62°; C4 on C6 equatorial; C11 on C10 equatorial; C14 on C15 equatorial; C2 on C15 axial; O9 on C10 equatorial; C2 on C15 axial; C6 on C15 equatorial,0.00
2,C3-C4-O5-H23 -64°,18.08
3,C3-C4-O5-H23 38°,21.37
4,C3-C4-O5-H23 -169°,25.99

C[C@H]1C[C@H](O)C[C@@H](Cl)C1:

conformer,shape,relative energy (kJ/mol)
1,C3-C4-O5-H17 176°; C1 on C2 equatorial; O5 on C4 axial; Cl8 on C7 equatorial,0.00
2,C3-C4-O5-H17 -47°; C1 on C2 equatorial; O5 on C4 axial; Cl8 on C7 equatorial,6.18
3,C3-C4-O5-H17 175°; C1 on C2 axial; O5 on C4 equatorial; Cl8 on C7 axial,15.30
4,C3-C4-O5-H17 66°,26.17
5,C3-C4-O5-H17 172°,26.81

C[C@H]1C[C@@H](O)C[C@H](Cl)C1:

conformer,shape,relative energy (kJ/mol)
1,C3-C4-O5-H17 -61°; C1 on C2 equatorial; O5 on C4 equatorial; Cl8 on C7 axial,0.00
2,C3-C4-O5-H17 -175°; C1 on C2 equatorial; O5 on C4 equatorial; Cl8 on C7 axial,0.25
3,C3-C4-O5-H17 -174°; C1 on C2 axial; O5 on C4 axial; Cl8 on C7 equatorial,9.14
4,C3-C4-O5-H17 -61°,23.44

C[C@H]1C[C@@H](O)C[C@@H](Cl)C1:

conformer,shape,relative energy (kJ/mol)
1,C3-C4-O5-H17 -180°; C1 on C2 equatorial; O5 on C4 equatorial; Cl8 on C7 equatorial,0.00
2,C3-C4-O5-H17 -59°; C1 on C2 equatorial; O5 on C4 equatorial; Cl8 on C7 equatorial,0.44
3,C3-C4-O5-H17 90°; C1 on C2 axial; O5 on C4 axial; Cl8 on C7 axial,21.95
4,C3-C4-O5-H17 153°; C1 on C2 axial; O5 on C4 axial; Cl8 on C7 axial,25.84
5,C3-C4-O5-H17 -55°; C1 on C2 axial; O5 on C4 axial; Cl8 on C7 axial,29.94

C[C@H]1C[C@H](O[C@@H](C)N)C[C@@H]2OCCCC[C@H]2C1:

conformer,shape,relative energy (kJ/mol)
1,C3-C4-O5-C6 83°; C4-O5-C6-C7 84°; O5-C6-N8-H29 -62°,0.00
2,C3-C4-O5-C6 152°; C4-O5-C6-C7 167°; O5-C6-N8-H29 167°,2.82
3,C3-C4-O5-C6 121°; C4-O5-C6-C7 73°; O5-C6-N8-H29 -62°,3.80
4,C3-C4-O5-C6 164°; C4-O5-C6-C7 112°; O5-C6-N8-H29 55°,6.80
5,C3-C4-O5-C6 -63°; C4-O5-C6-C7 139°; O5-C6-N8-H29 -58°,8.41